**Enthalpies of isomers, computed (gas phase, 298.15 K, machine-learned potential, ±0.01 eV)**

**C13H24O4**

| isomer | relative enthalpy (eV) |
| --- | --- |
| CCO[C@@H]1CC[C@@H](C[C@H](O)C(=O)OC)C[C@@H]1C | 0.091 |
| CCO[C@@H]1CC[C@@H](C[C@@H](O)C(=O)OC)C[C@@H]1C | 0.075 |
| CCO[C@@H]1CC[C@@H](C[C@@H](O)C(=O)OC)C[C@H]1C | 0.041 |
| CCO[C@@H]1CC[C@@H](C[C@H](O)C(=O)OC)C[C@H]1C | 0.000 |

**C5H10F2N4**

| isomer | relative enthalpy (eV) |
| --- | --- |
| N[C@@H]1CN(C(N)(F)F)[C@H]2N[C@@H]12 | 0.017 |
| N[C@@H]1CN(C(N)(F)F)[C@@H]2N[C@H]12 | 0.000 |

**C9H14O3S2**

| isomer | relative enthalpy (eV) |
| --- | --- |
| C=C[C@@H](CC(C)=O)S/C=C\S(C)(=O)=O | 0.074 |
| C=C[C@@H](CC(C)=O)S/C=C/S(C)(=O)=O | 0.000 |